**Computed reaction enthalpies from bond strengths (isolated molecules, 298.15 K, bond dissociation enthalpies in kcal/mol, from a machine-learned potential, ±0.5 kcal/mol)**

c1cc(C2CCC2)n[nH]1 + chlorine (ClCl) → hydrogen chloride (Cl) + ClC1CC(c2cc[nH]n2)C1
Broken: H-C in c1cc(C2CCC2)n[nH]1 100.4, Cl-Cl in chlorine (ClCl) 57.8
Formed: H-Cl in hydrogen chloride (Cl) 103.0, C-Cl in ClC1CC(c2cc[nH]n2)C1 87.8
ΔH = 158.2 - 190.8 = -32.6 kcal/mol